## Bond lengths and angles of CC(=O)CN(C)c1c(O)ccc2c1N[C@@H](C)C2 (computed, isolated molecules, atoms numbered as in the SMILES, hydrogens last)

bond: length (Å)
C1-C2: 1.503
C2=O3: 1.215
C2-C4: 1.521
C4-N5: 1.435
N5-C6: 1.453
N5-C7: 1.421
C7:C8: 1.407
C8-O9: 1.360
C8:C10: 1.394
C10:C11: 1.394
C11:C12: 1.384
C12:C13: 1.391
C13-N14: 1.401
N14-C15: 1.478
C15-C16: 1.512
C15-C17: 1.539
C13:C7: 1.393
C17-C12: 1.506
C1-H18: 1.091
C1-H19: 1.085
C1-H20: 1.089
C4-H21: 1.097
C4-H22: 1.095
C6-H23: 1.092
C6-H24: 1.092
C6-H25: 1.087
O9-H26: 0.971
C10-H27: 1.080
C11-H28: 1.082
N14-H29: 1.011
C15-H30: 1.097
C16-H31: 1.090
C16-H32: 1.090
C16-H33: 1.089
C17-H34: 1.095
C17-H35: 1.089

angle: value (degrees)
C1-C2-O3: 121.6
C1-C2-C4: 116.2
O3-C2-C4: 122.2
C2-C4-N5: 116.4
C4-N5-C6: 116.2
C4-N5-C7: 116.1
C6-N5-C7: 119.3
N5-C7-C8: 125.2
N5-C7-C13: 117.9
C8-C7-C13: 116.8
C7-C8-O9: 121.4
C7-C8-C10: 120.7
O9-C8-C10: 117.9
C8-C10-C11: 120.8